# Bonds broken and formed, computed (isolated molecules, 298.15 K, bond dissociation enthalpies in kJ/mol, from a machine-learned potential, ±2 kJ/mol)

CC(C)C1CCCC(F)C1 + hydrogen peroxide, OO → methanol, CO + CC(O)C1CCCC(F)C1
Broken: C-C in CC(C)C1CCCC(F)C1 364.7, O-O in hydrogen peroxide, OO 209.5
Formed: C-O in methanol, CO 384.1, C-O in CC(O)C1CCCC(F)C1 397.8
ΔH = 574.2 - 781.9 = -207.7 kJ/mol